## Reaction energies (calculated, isolated molecules, 298.15 K, machine-learned potential, ±0.03 eV)

reaction	ΔH (eV)	ΔG (eV)
O=[N+]([O-])c1cccc(OCS)c1 + chlorine, ClCl -> O=[N+]([O-])c1cccc(OC(S)Cl)c1 + hydrogen chloride, Cl	-1.166	-1.140